Computed bonds broken and formed (isolated molecules, 298.15 K, bond dissociation enthalpies in kJ/mol, ±1.9 kJ/mol):

C=CCNC=CS + N → C=CCN + NC=CS; broken C-N in C=CCNC=CS 210, N-H in N 449; formed C-N in C=CCN 297, N-H in NC=CS 344; ΔH 659 - 641 = 18 kJ/mol